Conformers of COOCC(=O)OCC(C)C, calculated (gas phase, atoms numbered as in the SMILES, hydrogens last, from a machine-learned potential, ±0.4 kJ/mol)

conformer	shape	relative energy (kJ/mol)
1	C1-O2-O3-C4 -135°; O2-O3-C4-C5 71°; O3-C4-C5-O6 11°; C4-C5-O7-C8 -179°; C5-O7-C8-C9 177°	0.0
2	C1-O2-O3-C4 135°; O2-O3-C4-C5 -72°; O3-C4-C5-O6 -10°; C4-C5-O7-C8 177°; C5-O7-C8-C9 -105°	1.6
3	C1-O2-O3-C4 -148°; O2-O3-C4-C5 68°; O3-C4-C5-O6 -151°; C4-C5-O7-C8 178°; C5-O7-C8-C9 -168°	3.9
4	C1-O2-O3-C4 -148°; O2-O3-C4-C5 68°; O3-C4-C5-O6 -154°; C4-C5-O7-C8 178°; C5-O7-C8-C9 -167°	4.5
5	C1-O2-O3-C4 -113°; O2-O3-C4-C5 -64°; O3-C4-C5-O6 155°; C4-C5-O7-C8 178°; C5-O7-C8-C9 -82°	5.4